**Calculated deprotonation enthalpies (gas phase, 298.15 K, ±2 kJ/mol)**

**CNC(N)=O**

| ion formed | atom | deprotonation enthalpy (kJ/mol) |
| --- | --- | --- |
| C[N-]C(N)=O | N | 1517 |
| CNC([NH-])=O | N | 1521 |

**COC(=O)NC(=O)NC1CO1**

| ion formed | atom | deprotonation enthalpy (kJ/mol) |
| --- | --- | --- |
| COC(=O)[N-]C(=O)NC1CO1 | N | 1433 |
| COC(=O)NC(=O)[N-]C1CO1 | N | 1464 |

**COC(=O)NC(=O)NCC(C)=O**

| ion formed | atom | deprotonation enthalpy (kJ/mol) |
| --- | --- | --- |
| COC(=O)[N-]C(=O)NCC(C)=O | N | 1428 |
| COC(=O)NC(=O)N[CH-]C(C)=O | C | 1464 |
| COC(=O)NC(=O)[N-]CC(C)=O | N | 1464 |
| [CH2-]C(=O)CNC(=O)NC(=O)OC | C | 1490 |

**COC(=O)NC(=O)NOC(C)=O**

| ion formed | atom | deprotonation enthalpy (kJ/mol) |
| --- | --- | --- |
| COC(=O)NC(=O)[N-]OC(C)=O | N | 1421 |
| COC(=O)[N-]C(=O)NOC(C)=O | N | 1423 |
| [CH2-]C(=O)ONC(=O)NC(=O)OC | C | 1487 |

**COCNC(=O)NCC#N**

| ion formed | atom | deprotonation enthalpy (kJ/mol) |
| --- | --- | --- |
| COCNC(=O)[N-]CC#N | N | 1435 |
| COC[N-]C(=O)NCC#N | N | 1457 |
| COCNC(=O)N[CH-]C#N | C | 1492 |

**COCNC(=O)NCC(=O)O**

| ion formed | atom | deprotonation enthalpy (kJ/mol) |
| --- | --- | --- |
| COCNC(=O)NCC(=O)[O-] | O | 1383 |
| COCNC(=O)[N-]CC(=O)O | N | 1415 |
| COC[N-]C(=O)NCC(=O)O | N | 1417 |
| COCNC(=O)N[CH-]C(=O)O | C | 1482 |

**COCNC(=O)NCC(C)=O**

| ion formed | atom | deprotonation enthalpy (kJ/mol) |
| --- | --- | --- |
| COCNC(=O)N[CH-]C(C)=O | C | 1451 |
| COCNC(=O)[N-]CC(C)=O | N | 1456 |
| COC[N-]C(=O)NCC(C)=O | N | 1468 |
| [CH2-]C(=O)CNC(=O)NCOC | C | 1480 |

**COCNC(=O)NCCO**

| ion formed | atom | deprotonation enthalpy (kJ/mol) |
| --- | --- | --- |
| COCNC(=O)[N-]CCO | N | 1450 |
| COC[N-]C(=O)NCCO | N | 1454 |

**COCNC(=O)NCCl**

| ion formed | atom | deprotonation enthalpy (kJ/mol) |
| --- | --- | --- |
| COC[N-]C(=O)NCCl | N | 1450 |

**COCNC(=O)NCN**

| ion formed | atom | deprotonation enthalpy (kJ/mol) |
| --- | --- | --- |
| COC[N-]C(=O)NCN | N | 1487 |
| COCNC(=O)[N-]CN | N | 1496 |
| COCNC(=O)NC[NH-] | N | 1590 |

**COCNC(=O)NCO**

| ion formed | atom | deprotonation enthalpy (kJ/mol) |
| --- | --- | --- |
| COCNC(=O)[N-]CO | N | 1466 |
| COC[N-]C(=O)NCO | N | 1467 |
| COCNC(=O)NC[O-] | O | 1493 |

**COCNC(=O)Nc1ccc(Cl)cc1**

| ion formed | atom | deprotonation enthalpy (kJ/mol) |
| --- | --- | --- |
| COCNC(=O)[N-]c1ccc(Cl)cc1 | N | 1419 |
| COC[N-]C(=O)Nc1ccc(Cl)cc1 | N | 1444 |